Heats of reaction (calculated, gas phase, 298.15 K, ±0.8 kcal/mol)

reaction: heat of reaction (kcal/mol)
C=CCC(=O)Nc1cc(N(C)C)ccc1[N+](=O)[O-] + water, O → C=CCC(=O)Nc1cccc(N(C)C)c1 + nitric acid, O[N+](=O)[O-]: 33.8
COc1c[nH]c2c([N+](=O)[O-])c(C=O)ccc12 + water, O → COc1c[nH]c2cc(C=O)ccc12 + nitric acid, O[N+](=O)[O-]: 26.8
acetonitrile, CC#N + Cc1ccc(C(C)N)cc1 → Cc1ccc(C(C)(N)C#N)cc1 + methane, C: -2.4
ClCc1ccc(-c2ccccc2)cc1 + hydrogen chloride, Cl → (4-methylphenyl)benzene, Cc1ccc(-c2ccccc2)cc1 + chlorine, ClCl: 27.3